Conformers of c1noc2c1CCN2CS[C@@H]1SC[C@@H]2CCCCCC[C@@H]21 (computed, gas phase, atoms numbered as in the SMILES, hydrogens last, ±0.4 kJ/mol)

| conformer | shape | energy above the lowest (kJ/mol) |
| --- | --- | --- |
| 1 | C7-N8-C9-S10 163°; N8-C9-S10-C11 -60°; C9-S10-C11-S12 -61° | 0.0 |
| 2 | C7-N8-C9-S10 -77°; N8-C9-S10-C11 -76°; C9-S10-C11-S12 -169° | 1.3 |
| 3 | C7-N8-C9-S10 162°; N8-C9-S10-C11 -57°; C9-S10-C11-S12 -134° | 6.8 |
| 4 | C7-N8-C9-S10 167°; N8-C9-S10-C11 -67°; C9-S10-C11-S12 -159° | 8.0 |